# Geometry, computed (isolated molecules, Å, at the energy minimum)

## C[C@@H]1NCCS[C@@H]2C[C@@H](N)[C@@H](S[C@@H]3CCC[C@@H]3Cl)CO[C@@H]12, C15H27ClN2OS2

48
C15H27ClN2OS2
H -0.63 -0.97 -0.73
N -1.54 -0.42 2.53
H -4.80 1.75 -1.11
H -2.30 1.63 -3.80
S 2.64 -2.55 1.98
H 4.58 -2.35 3.32
C -0.37 0.96 0.20
H 2.28 2.51 0.28
C 0.09 -1.99 1.55
H -0.10 -2.68 2.37
H 2.93 1.47 -1.00
H -5.48 1.00 -3.70
C 1.39 -1.24 1.87
C -1.11 -0.36 0.02
H -0.88 0.33 2.67
H 5.58 -1.61 1.30
C -3.58 -0.11 -3.64
H -3.64 -0.13 -4.73
H -1.04 1.72 0.60
H -1.98 -1.92 1.19
H 0.01 1.31 -0.77
H 3.18 0.93 1.99
Cl -0.84 -0.11 -3.31
H 1.57 -0.49 -0.15
C -2.78 1.21 -1.77
C 3.06 1.79 0.03
H 4.03 2.28 0.10
C -4.80 0.56 -2.97
C -4.23 1.64 -2.03
N 4.16 -0.29 0.62
C 1.68 -0.11 0.87
H -4.22 2.61 -2.53
C 3.99 -1.63 2.75
H -3.45 -1.12 -3.28
S -2.84 -0.09 -0.50
C 3.04 0.59 0.96
H -5.37 -0.18 -2.41
H 3.54 -0.94 3.47
C -2.40 0.74 -3.17
H 1.32 -0.79 2.86
H -2.16 2.03 -1.42
H 0.25 -2.60 0.65
C -1.19 -1.17 1.33
C 4.86 -0.90 1.73
H 3.85 -1.01 -0.02
O 0.69 0.88 1.14
H -2.46 -0.01 2.43
H 5.44 -0.14 2.25

Rotational constants (GHz): 0.493, 0.127, 0.116

## C[C@@H]1NCCS[C@@H]2C[C@H](N)[C@@H](S[C@H]3CCC[C@H]3Cl)CO[C@H]12, C15H27ClN2OS2

48
C15H27ClN2OS2
H 1.64 4.71 -3.27
C -0.74 -2.26 0.96
H -1.59 -1.41 5.31
C 1.24 1.43 -3.02
S 2.17 0.70 -1.64
H -2.52 -3.82 -0.31
H -0.83 0.34 1.67
C -2.84 -1.62 3.58
H 1.59 2.15 2.04
H 0.45 0.73 -3.31
H -0.05 0.92 -0.78
H 3.30 3.58 -4.56
C 2.16 1.77 -4.18
C 0.36 -1.17 -0.85
H 2.14 -0.01 1.08
H 0.20 -1.28 -1.93
H -3.73 -1.34 1.78
C 0.16 -1.56 2.00
H 2.00 2.32 0.47
C 0.16 -0.04 1.90
N -2.79 -1.47 2.13
C 1.18 0.51 0.90
H -1.34 -0.17 4.08
O -0.86 -1.48 -0.22
C 2.94 3.00 -3.72
H -3.09 -2.65 3.87
C 0.71 2.83 -2.67
H 3.80 2.67 -3.14
H 2.38 3.97 -1.86
C 0.78 0.26 -0.55
H -0.27 -3.22 0.70
C -1.53 -1.23 4.24
C -2.16 -2.59 1.44
H -3.96 -3.45 0.64
Cl 3.21 0.43 -4.73
S -0.09 -2.17 3.70
H 1.54 2.01 -5.04
H -0.06 3.09 -3.40
H 0.27 2.88 -1.68
H 1.19 -1.90 1.82
H 1.15 -1.88 -0.57
H -2.05 -3.43 2.13
C 1.93 3.76 -2.83
H 0.45 0.37 2.88
H -3.23 -2.22 -0.40
H -3.63 -0.97 3.96
C -3.02 -3.05 0.27
N 1.29 1.95 1.09

Rotational constants (GHz): 0.537, 0.109, 0.102

## C[C@@H]1NCCS[C@H]2C[C@H](N)[C@@H](S[C@@H]3CCC[C@H]3Cl)CO[C@@H]12, C15H27ClN2OS2

48
C15H27ClN2OS2
C -1.43 2.96 3.44
C 0.63 0.32 2.39
C 0.67 1.39 1.29
C -0.07 -0.86 -2.63
H 0.40 3.40 2.71
H -0.35 -2.81 1.24
C 0.27 -2.55 -4.32
C 1.61 -0.32 -0.15
C -1.28 -0.82 -3.61
S 0.39 0.96 4.07
H 2.07 -0.21 -1.14
H 0.25 0.14 -2.34
N 1.55 -2.42 2.13
H -0.12 -3.37 -3.72
H 2.41 -0.31 0.59
H -1.71 -2.26 -5.21
H 1.58 -2.43 -0.38
H 1.92 -3.30 1.77
C 0.88 -1.66 -0.07
H -2.46 3.12 3.11
C 0.39 -2.00 1.34
S -0.59 -1.75 -1.15
H 0.90 -2.96 -5.10
H 1.63 -0.09 2.48
H 1.28 -2.59 3.09
C -0.52 2.36 1.22
C -0.32 -0.85 2.05
H 1.72 -2.13 -2.72
H -1.72 1.48 5.00
H 1.57 1.99 1.44
H -0.58 2.52 -0.96
H -0.74 -1.24 2.98
C 1.02 -1.62 -3.38
H -1.45 1.78 1.24
O 0.73 0.77 0.01
H -1.88 0.82 3.38
C -1.32 1.53 3.99
H -2.17 -1.22 -3.12
H 0.44 3.72 -0.15
N -0.54 3.29 2.35
H -1.23 3.67 4.24
H -0.52 -1.03 -5.63
H -1.51 0.21 -3.89
Cl 2.02 -0.45 -4.33
H -1.31 3.88 -0.07
H -1.15 -0.51 1.43
C -0.88 -1.67 -4.83
C -0.49 3.16 -0.08

Rotational constants (GHz): 0.462, 0.134, 0.121

## C[C@@H]1NCN(C(N)=O)C[C@@H]1[C@@H](C)c1nnn(C#N)n1, C10H16N8O

35
C10H16N8O
H -1.46 -0.44 -1.03
N 3.56 -0.74 -2.31
N -4.73 3.70 -1.53
H 0.45 0.89 -0.48
H 0.31 -0.94 -2.32
N 2.23 -1.11 -0.42
H -0.35 2.42 2.79
H -1.77 -2.75 -0.22
O 3.28 0.90 -0.76
C -0.55 0.76 1.41
H 4.29 -0.15 -2.66
H 3.78 -1.72 -2.34
H 1.95 -2.52 -1.95
N -4.03 1.44 0.95
C 1.51 -0.51 0.70
N -2.10 2.12 0.01
C 0.23 1.94 2.01
H 2.16 0.23 1.15
C -0.65 -0.95 -0.52
H -1.99 -1.57 1.07
N -3.44 2.22 0.03
C -4.13 3.02 -0.81
H 0.46 2.67 1.24
H -0.52 -2.53 0.99
C -1.26 -2.01 0.39
H 1.17 1.60 2.45
H -0.74 0.02 2.19
H 1.23 -2.91 -0.40
C 1.41 -2.11 -1.11
C -1.90 1.24 0.98
H 1.33 -1.30 1.44
N -3.07 0.83 1.55
C 0.19 0.10 0.24
N 0.14 -1.60 -1.58
C 3.04 -0.24 -1.13

Rotational constants (GHz): 0.711, 0.203, 0.199

## C[C@@H]1NCN(C(N)=O)C[C@@H]1[C@H](C)c1nnn(C#N)n1, C10H16N8O

35
C10H16N8O
H -0.80 -0.08 1.93
H 0.56 -2.33 0.21
C -4.12 -0.80 -0.13
N -1.82 -1.32 0.10
H 1.25 0.92 -1.54
C -0.12 1.76 1.43
H 2.07 1.65 -0.17
H 2.26 -2.33 -1.55
C -0.64 2.61 -0.77
N -5.21 -0.80 0.26
H 2.18 -2.11 2.18
C 1.23 1.01 -0.45
H 1.36 -1.12 -2.47
H 1.39 -1.32 3.56
N -1.24 -0.50 -1.89
H -1.07 2.23 1.66
N -2.51 -0.31 -1.79
H 0.69 -2.73 -2.25
C 1.42 -0.36 0.21
C 0.60 -1.49 -0.47
C 1.23 -0.21 1.73
C -0.82 -1.11 -0.73
N -0.44 2.54 -2.14
N -0.02 1.62 -0.02
C 1.26 -1.94 -1.77
H 2.06 0.43 2.06
O -1.30 3.49 -0.26
C 1.31 -1.52 2.50
H 0.42 -2.12 2.34
H 2.47 -0.64 0.05
N 0.02 0.50 2.11
H -1.06 3.17 -2.62
N -2.85 -0.80 -0.59
H 0.69 2.42 1.78
H -0.43 1.61 -2.53

Rotational constants (GHz): 0.454, 0.367, 0.308

## C[C@@H]1NCN(C(N)=O)C[C@H]1[C@@H](C)c1nnn(C#N)n1, C10H16N8O

35
C10H16N8O
O -3.38 1.32 -0.15
C 4.55 -2.08 -1.64
N 2.28 -2.12 -0.96
N -3.01 2.96 1.38
C -2.59 2.05 0.43
C -0.12 -1.51 -0.83
H -4.01 3.08 1.36
H -1.02 -0.94 -2.73
H -2.12 -1.74 -1.61
N -0.12 1.02 2.03
H -0.11 -2.40 -0.21
C -0.28 2.25 1.26
H 1.40 0.23 0.78
N 3.29 -1.62 -1.70
N 5.64 -2.47 -1.60
H -1.51 -0.61 0.51
H 0.66 2.57 0.79
H -0.32 -1.64 2.48
H 0.16 1.30 -1.18
H 1.16 -2.07 1.60
H 1.24 -0.99 2.98
H -0.62 3.03 1.93
H -0.89 -2.68 -2.48
C 1.27 -1.36 -1.35
H -1.52 0.84 -1.48
H -2.49 3.82 1.45
C -1.10 -1.73 -1.99
N -1.23 2.03 0.19
H 0.47 1.19 2.83
C 0.43 -0.07 1.22
C -0.77 0.97 -0.71
N 2.91 -0.60 -2.50
C 0.64 -1.27 2.12
C -0.55 -0.33 0.07
N 1.65 -0.44 -2.29

Rotational constants (GHz): 0.833, 0.204, 0.191